Computed tautomers (isolated molecules, 298.15 K, ±1.2 to 3 kJ/mol):

tautomer A: tautomer B | ΔH (A to B) (kJ/mol) | ΔG (A to B) (kJ/mol)
- OCc1cc2c(o1)CC(=S)C=C2: OCc1cc2ccc(S)cc2o1 | -89.7 | -90.9
- C=C(O)OCCc1cccc(C(C)(C)C)c1: CC(=O)OCCc1cccc(C(C)(C)C)c1 | -108.6 | -108.0
- CCC(O)=CN: CCC(=O)CN | -28.2 | -32.7
- CCC(O)C=N: CCC(=O)CN | -32.4 | -38.1
- CC=C(O)CN: CCC(=O)CN | -36.9 | -41.2
- CS(=O)(=O)C1=NC(=O)CS1: CS(=O)(=O)c1nc(O)cs1 | -12.5 | -10.6